Calculated enthalpies of isomers (gas phase, 298.15 K)

**C7H14O (±1.5 kJ/mol)**

isomer: ΔH relative to the lowest isomer listed (kJ/mol)
CCC[C@H](C)CC=O: 10.5
CC(C)[C@H](C)CC=O: 8.3
C[C@H](C=O)C(C)(C)C: 3.8
CC(C)(C)CCC=O: 0.0

**C9H9NOS (±0.9 kJ/mol)**

C=C/C=C(\C(N)=O)c1cccs1: 5.1
C=C/C=C(/C(N)=O)c1cccs1: 0.0

**C6H10BrN (±0.8 kJ/mol)**

CC(C)/C=C\C=N/Br: 10.8
CC(C)/C=C\C=N\Br: 7.4
CC(C)/C=C/C=N\Br: 2.7
CC(C)/C=C/C=N/Br: 0.0

**C10H14ClNO (±2 kJ/mol)**

NCCC[C@H](Cl)Oc1ccccc1: 75.3
COc1ccc(C[C@H](N)CCl)cc1: 75.1
OCC[C@H](Cl)CCc1ccncc1: 58.6
COc1cc(Cl)nc(C(C)(C)C)c1: 53.8
CCOc1cc(C(C)C)c(Cl)cn1: 43.0
Cc1c(C(C)C)cnc(CO)c1Cl: 38.4
CC(C)(C)c1cc(N)cc(Cl)c1O: 14.3
Cc1ccc(C[C@](N)(O)CCl)cc1: 0.0

**C6H11ClFN2O3P (±1 kJ/mol)**

C[P@](CCl)[C@]1([N+](=O)[O-])[C@@H](O)C[C@]1(N)F: 27.0
C[P@](CCl)[C@]1([N+](=O)[O-])[C@@H](O)C[C@@]1(N)F: 25.8
C[P@](CCl)[C@@]1([N+](=O)[O-])[C@@H](O)C[C@]1(N)F: 13.1
C[P@](CCl)[C@]1([N+](=O)[O-])[C@H](O)C[C@]1(N)F: 0.0

**C15H11N3 (±3 kJ/mol)**

C(=N\c1ccccc1)/c1ccc2nnccc2c1: 167.5
C(=C\c1nnc2ccccc2n1)/c1ccccc1: 159.5
C(=N\c1ccnnc1)/c1ccc2ccccc2c1: 158.5
c1ccc2c(/N=N/c3ccncc3)cccc2c1: 156.5
N#Cc1ccc(/N=C/C=C/c2ccncc2)cc1: 153.2
c1ccc(/N=N/c2cc3ccccc3cn2)cc1: 148.6
c1ccc(/N=N/c2ccc3cccnc3c2)cc1: 143.1
C(=C\c1ncc2cccnc2n1)/c1ccccc1: 69.3
C(=N\c1cccc2ncncc12)/c1ccccc1: 65.6
N#Cc1nc2ccc(Cc3ccccc3)cc2[nH]1: 36.7
c1ccc(-c2ccnc(-c3ccncc3)n2)cc1: 35.1
N#Cc1ccc2nc(Cc3ccccc3)[nH]c2c1: 0.0

**C5H8O (±1.2 kJ/mol)**

C1CC1[C@H]1CO1: 98.6
C=C[C@H]1CCO1: 69.4
C=C[C@H]1C[C@H]1O: 55.5
C=C(O)C1CC1: 30.3
formylcyclobutane (O=CC1CCC1): 0.0

**C12H20FNO3 (±1.1 kJ/mol)**

COC[C@]1(C(=O)OC)CC[C@@H]2C[C@H](F)N[C@H]2C1: 8.3
COC[C@]1(C(=O)OC)CC[C@H]2C[C@H](F)N[C@@H]2C1: 5.0
COC[C@]1(C(=O)OC)CC[C@H]2C[C@@H](F)N[C@@H]2C1: 2.3
COC[C@]1(C(=O)OC)CC[C@H]2C[C@@H](F)N[C@H]2C1: 0.0